## Calculated vibrations (gas phase, harmonic)

### NS(=O)(=O)[C@@H]1CCC[C@@](O)(COC(F)F)N1, C7H14F2N2O4S

Vibrational wavenumbers, cm⁻¹: 15, 54, 57, 93, 128, 144, 174, 197, 206, 224, 256, 285, 314, 332, 347, 380, 416, 432, 460, 481, 499, 516, 523, 534, 564, 607, 646, 668, 734, 757, 771, 836, 861, 882, 908, 926, 946, 977, 996, 1048, 1087, 1091, 1109, 1117, 1138, 1144, 1158, 1180, 1210, 1226, 1236, 1265, 1288, 1310, 1333, 1342, 1368, 1381, 1383, 1385, 1397, 1408, 1425, 1451, 1478, 1487, 1508, 1510, 1542, 1561, 3047, 3051, 3063, 3069, 3078, 3104, 3109, 3133, 3144, 3167, 3520, 3539, 3642, 3773
Zero-point energy: 628.9 kJ/mol
Entropy at 298.15 K (vibrations below 60 cm^-1 counted as 60): 522.8 J/(mol K)
Rotational constants (GHz): 0.903, 0.274, 0.245

### Cc1nc(C(=O)Nc2cc(B(O)O)ccn2)nnc1/C=N/O, C11H11BN6O4

Vibrational wavenumbers, cm⁻¹: 17, 24, 40, 45, 48, 74, 102, 114, 142, 157, 173, 185, 192, 208, 249, 252, 322, 338, 353, 368, 396, 419, 431, 432, 446, 452, 471, 512, 538, 551, 580, 591, 596, 634, 703, 712, 720, 737, 758, 766, 804, 842, 866, 891, 931, 947, 948, 972, 993, 997, 1004, 1010, 1018, 1025, 1060, 1124, 1128, 1136, 1195, 1225, 1254, 1266, 1276, 1286, 1314, 1378, 1386, 1401, 1414, 1433, 1454, 1457, 1471, 1482, 1500, 1565, 1574, 1577, 1598, 1654, 1673, 1769, 3056, 3126, 3149, 3166, 3176, 3208, 3248, 3566, 3834, 3879, 3883
Zero-point energy: 624.7 kJ/mol
Entropy at 298.15 K (vibrations below 60 cm^-1 counted as 60): 614.9 J/(mol K)
Rotational constants (GHz): 0.951, 0.093, 0.085

### Cc1nc(C(=O)Nc2cc(B(O)O)ccn2)nnc1/C=N\O, C11H11BN6O4

Vibrational wavenumbers, cm⁻¹: 17, 26, 34, 50, 63, 73, 82, 100, 138, 166, 182, 185, 215, 242, 249, 287, 296, 322, 358, 410, 420, 420, 449, 494, 497, 511, 532, 533, 552, 596, 607, 629, 657, 703, 715, 731, 738, 754, 764, 818, 839, 861, 870, 873, 898, 918, 936, 989, 998, 1000, 1003, 1011, 1026, 1034, 1060, 1123, 1134, 1145, 1202, 1207, 1264, 1272, 1296, 1324, 1368, 1386, 1392, 1409, 1423, 1429, 1458, 1479, 1493, 1502, 1533, 1574, 1579, 1589, 1602, 1632, 1656, 1764, 3049, 3117, 3167, 3180, 3212, 3213, 3224, 3349, 3568, 3859, 3882
Zero-point energy: 628.0 kJ/mol
Entropy at 298.15 K (vibrations below 60 cm^-1 counted as 60): 608.4 J/(mol K)
Rotational constants (GHz): 0.766, 0.103, 0.091

### CC(=O)N[C@@H]1C[C@@H]1SC[C@@H]1CCSCC[C@H]1C=O, C13H21NO2S2

Vibrational wavenumbers, cm⁻¹: 33, 46, 52, 61, 78, 89, 98, 101, 111, 143, 164, 192, 219, 240, 246, 255, 267, 300, 329, 364, 380, 389, 396, 423, 431, 496, 522, 563, 570, 617, 653, 656, 691, 710, 760, 785, 821, 841, 847, 885, 906, 926, 933, 934, 982, 988, 1018, 1034, 1043, 1051, 1067, 1071, 1073, 1092, 1096, 1120, 1129, 1134, 1176, 1182, 1188, 1213, 1250, 1256, 1260, 1270, 1288, 1295, 1313, 1320, 1329, 1342, 1371, 1383, 1386, 1397, 1403, 1415, 1428, 1468, 1473, 1477, 1479, 1483, 1488, 1500, 1501, 1551, 1731, 1763, 2968, 3017, 3024, 3037, 3040, 3044, 3046, 3049, 3052, 3080, 3091, 3098, 3101, 3110, 3140, 3142, 3143, 3152, 3195, 3239, 3664
Zero-point energy: 862.7 kJ/mol
Entropy at 298.15 K (vibrations below 60 cm^-1 counted as 60): 605.3 J/(mol K)
Rotational constants (GHz): 0.539, 0.233, 0.182